# Isomers (calculated, isolated molecules, 298.15 K)

## C10H15N7 (±3 kJ/mol)

isomer,relative enthalpy (kJ/mol)
CC(C)[C@@H](N)c1cnc(Cc2nn[nH]n2)cn1,0
CN(CC(C)(C)c1c[nH]nn1)c1nccnn1,71

## C7H9ClO2S (±0.9 kJ/mol)

isomer,relative enthalpy (kJ/mol)
C=C[C@@H](CC(=O)O)S/C=C\Cl,0
C=C[C@@H](CC(=O)O)S/C=C/Cl,2

## C9H12O (±0.8 kJ/mol)

isomer,relative enthalpy (kJ/mol)
C#C[C@@H](/C=C/CC)OC=C,0
C#C[C@@H](/C=C\CC)OC=C,7

## C17H26N2O (±1.3 kJ/mol)

isomer,relative enthalpy (kJ/mol)
c1cc2c(cn1)[C@@H](CN[C@H]1CCCCO1)CCCCC2,0
c1cc2c(cn1)[C@@H](CN[C@@H]1CCCCO1)CCCCC2,17